Calculated positions (Å) and forces (eV/Å, ±0.009), distorted molecules. Atoms in the order of the SMILES, hydrogens last

FC(F)(F)O[C@H]1CCC=C1[C@@H]1CO1

Energy above the relaxed shape: 0.767 eV

22
positions, forces
F -0.668 3.697 -0.151 0.901 -1.378 -0.243
C 0.221 2.712 -0.433 0.269 0.736 0.199
F 1.407 3.033 0.149 -0.736 -0.114 0.085
F 0.496 2.772 -1.753 -0.547 -0.257 0.335
O -0.251 1.521 -0.019 -0.398 1.452 -0.368
C 0.674 0.425 -0.148 -1.082 -0.452 1.060
C 1.495 0.267 1.111 2.341 -1.991 -1.538
C 1.491 -1.272 1.369 -0.534 -0.930 0.138
C 0.274 -1.768 0.530 3.072 -3.160 4.673
C -0.134 -0.856 -0.212 -3.033 4.906 -5.309
C -1.274 -0.907 -1.223 -0.549 -1.139 3.371
C -2.689 -1.046 -0.729 0.302 1.745 -0.592
O -2.009 -2.133 -1.172 1.088 -1.878 -1.080
H 1.202 0.598 -1.043 0.952 0.009 -1.031
H 1.023 0.734 1.904 -0.888 1.124 1.456
H 2.533 0.638 0.983 -0.734 -0.034 0.254
H 1.390 -1.540 2.445 0.002 0.295 -0.681
H 2.391 -1.812 1.019 -0.249 0.514 0.077
H -0.150 -2.741 0.651 -0.096 -0.404 -0.143
H -1.140 -0.513 -2.170 0.385 0.688 -1.704
H -3.472 -0.689 -1.384 -0.201 0.064 0.111
H -2.852 -1.016 0.316 -0.266 0.206 0.929

C#CC/C=C/OCCc1ccccc1

Energy above the relaxed shape: 0.285 eV

28
positions, forces
C 2.239 -5.028 -1.409 0.021 0.033 -0.002
C 2.710 -3.918 -1.408 -0.009 -0.007 -0.011
C 3.262 -2.560 -1.399 -0.012 -0.019 0.034
C 2.219 -1.519 -1.097 0.014 -0.014 0.001
C 1.950 -0.547 -1.971 -0.010 0.023 -0.017
O 1.049 0.455 -1.848 0.013 -0.011 -0.023
C 0.291 0.470 -0.650 0.019 -0.024 0.013
C -0.660 1.648 -0.723 -0.054 -0.068 -0.118
C -1.495 1.739 0.524 1.117 0.990 0.690
C -2.700 1.044 0.624 0.157 0.183 0.205
C -3.455 1.093 1.791 -0.021 -0.025 -0.012
C -3.012 1.838 2.877 0.226 0.031 -0.239
C -1.810 2.533 2.790 1.376 0.464 -0.878
C -0.985 2.525 1.615 -5.964 -3.468 0.499
H 1.830 -6.006 -1.417 -0.010 -0.015 0.006
H 3.718 -2.354 -2.367 0.013 0.002 -0.018
H 4.064 -2.521 -0.658 -0.008 0.005 -0.005
H 1.694 -1.603 -0.157 -0.003 0.000 0.007
H 2.469 -0.477 -2.918 0.002 -0.004 0.006
H -0.262 -0.469 -0.548 0.004 0.012 0.001
H 0.961 0.565 0.211 -0.018 -0.003 -0.009
H -1.295 1.531 -1.600 0.007 -0.003 -0.037
H -0.076 2.560 -0.857 -0.016 -0.012 -0.009
H -3.052 0.467 -0.222 0.046 0.029 -0.003
H -4.390 0.553 1.849 0.001 0.003 0.000
H -3.599 1.881 3.783 0.034 0.023 0.014
H -1.461 3.118 3.629 -0.101 -0.005 0.128
H -0.127 3.029 1.554 3.177 1.877 -0.226

Fc1ccc(-c2ccon2)cc1

Energy above the relaxed shape: 3.356 eV

18
positions, forces
F 1.133 3.726 1.661 0.192 0.224 0.196
C 0.851 2.566 1.091 -1.592 -3.505 1.727
C 0.906 2.382 -0.267 1.471 3.201 -0.647
C 0.597 1.159 -0.729 -0.805 1.348 -6.928
C 0.078 0.167 -0.005 -1.341 -5.951 -7.166
C -0.399 -1.161 -0.694 3.756 3.724 -2.648
C -0.838 -2.336 -0.107 -0.220 0.865 -0.102
C -1.077 -3.184 -1.073 0.703 0.217 -4.673
O -0.739 -2.518 -2.248 0.665 -2.100 -1.525
N -0.106 -1.300 -2.066 -3.196 -0.800 4.729
C -0.092 0.186 1.229 2.836 8.533 7.023
C 0.375 1.439 1.899 0.418 1.209 -3.817
H 1.220 3.267 -0.929 -0.548 -1.647 0.931
H 0.423 1.099 -1.933 0.936 -0.171 3.059
H -1.032 -2.551 0.851 -0.465 -0.269 3.434
H -1.301 -4.210 -1.340 -0.351 0.228 0.804
H -0.350 -0.486 1.861 -2.065 -4.681 3.450
H 0.402 1.715 2.895 -0.394 -0.429 2.150

O=C[C@H]1C[C@H]1/C=C/[C@H]1CO1

Energy above the relaxed shape: 0.988 eV

20
positions, forces
O -2.349 -1.637 -0.171 0.015 -0.038 -0.001
C -2.792 -0.514 -0.095 -0.028 0.045 -0.011
C -2.282 0.523 0.827 0.020 -0.036 -0.006
C -1.411 0.101 1.976 -0.011 0.011 -0.021
C -0.774 0.833 0.842 0.025 0.005 0.012
C 0.155 0.145 -0.068 -0.047 -0.119 -0.039
C 1.192 0.759 -0.641 0.128 0.257 -0.280
C 2.162 0.071 -1.520 1.079 1.486 -3.184
C 3.096 -0.933 -0.995 0.199 0.164 -0.178
O 1.949 -1.317 -1.754 -0.071 0.426 -0.023
H -3.628 -0.201 -0.744 0.017 -0.006 0.010
H -2.925 1.379 0.955 -0.010 0.022 0.003
H -1.541 0.617 2.914 0.005 0.007 0.013
H -1.217 -0.960 2.031 0.000 -0.009 0.006
H -0.559 1.880 1.007 0.004 0.005 0.004
H -0.013 -0.907 -0.267 -0.014 0.024 0.001
H 1.372 1.816 -0.468 0.003 -0.046 -0.007
H 2.568 0.784 -2.667 -1.295 -2.198 3.661
H 4.046 -1.096 -1.487 -0.011 -0.002 0.009
H 3.044 -1.176 0.059 -0.006 0.003 0.030

CS[C@](O)(C#N)C[C@@H]1CO1

Energy above the relaxed shape: 7.491 eV

19
positions, forces
C -1.710 0.744 2.734 1.204 0.263 0.383
S -0.392 -0.512 2.200 -1.850 1.443 0.723
C -0.360 -0.030 0.532 0.163 2.518 -0.933
O 0.120 1.525 0.438 -2.836 -3.563 5.422
C -1.683 -0.100 -0.175 46.252 5.372 21.465
N -2.541 -0.201 -0.557 -45.561 -5.252 -20.542
C 0.655 -0.902 -0.182 2.060 3.020 2.299
C 0.658 -0.593 -1.572 4.315 -0.042 -4.533
C 2.215 -0.405 -2.296 -12.793 -1.956 -6.649
O 1.316 0.618 -2.044 -2.418 0.998 0.794
H -1.354 1.802 2.610 0.103 -1.243 0.260
H -2.670 0.701 2.227 0.140 -0.694 -0.205
H -1.809 0.460 3.782 -0.269 0.443 -0.024
H 0.376 1.501 -0.404 1.999 0.524 -5.608
H 1.656 -0.641 0.325 -1.376 -0.419 -0.840
H 0.484 -1.908 -0.029 -0.616 -2.173 0.406
H -0.104 -1.063 -2.230 0.644 0.806 0.320
H 2.101 -0.687 -3.349 1.195 -0.201 0.568
H 2.910 -0.312 -1.744 9.642 0.155 6.695

CO[C@](O)(CO)N(C)C

Energy above the relaxed shape: 1.211 eV

22
positions, forces
C -0.677 -2.041 1.348 0.198 0.631 -1.164
O 0.113 -0.847 0.998 -0.289 -2.816 0.108
C -0.402 -0.081 -0.040 -1.754 -1.512 1.661
O -1.626 0.352 0.494 -2.133 0.990 -3.048
C -0.657 -0.799 -1.379 -0.692 -0.397 -0.493
O -1.278 0.192 -2.273 1.016 -1.318 1.075
N 0.415 1.001 -0.178 4.097 1.744 -1.617
C 1.892 0.586 -0.502 -2.940 2.357 -2.803
C 0.472 1.883 0.973 3.626 2.248 -1.686
H -0.806 -2.787 0.523 0.495 0.758 0.491
H -0.148 -2.478 2.156 0.535 -0.487 0.601
H -1.667 -1.779 1.686 -0.230 0.379 0.048
H -2.131 0.662 -0.349 0.927 -0.611 2.212
H 0.300 -1.228 -1.800 -1.219 0.376 0.318
H -1.449 -1.578 -1.225 1.022 0.546 -0.194
H -0.642 0.892 -2.119 0.020 0.951 -0.365
H 2.278 0.100 0.293 1.384 -1.520 2.631
H 1.921 -0.071 -1.392 -0.029 0.532 0.478
H 2.413 1.543 -0.705 -0.197 -0.749 0.057
H -0.431 2.315 1.168 -2.428 0.797 0.611
H 0.918 1.472 1.844 0.166 -0.787 0.858
H 1.198 2.816 0.723 -1.576 -2.114 0.219

COc1ccc(/C=C\[C@H](O)Br)cc1

Energy above the relaxed shape: 0.473 eV

24
positions, forces
C 1.165 -0.280 3.984 0.718 -0.238 -0.379
O -0.075 0.152 3.498 -0.571 0.084 -0.690
C -0.314 0.034 2.143 1.334 -0.720 0.597
C 0.620 -0.496 1.224 -0.830 0.065 0.858
C 0.256 -0.609 -0.121 0.003 0.181 0.035
C -0.985 -0.168 -0.584 -0.104 0.572 2.645
C -1.365 -0.214 -1.952 -3.669 -0.675 -0.755
C -0.696 -0.044 -3.062 2.994 1.346 -1.953
C 0.759 0.422 -3.061 0.064 -0.081 -0.320
O 0.955 1.343 -4.087 -1.715 -0.732 0.277
Br 1.948 -1.207 -3.462 -0.246 0.343 0.207
C -1.908 0.350 0.421 -0.640 -0.436 -3.504
C -1.582 0.413 1.726 -0.148 0.695 0.917
H 1.212 -0.100 5.045 -0.273 0.193 0.248
H 1.336 -1.344 3.819 -0.182 -0.150 -0.073
H 1.987 0.252 3.506 0.041 0.141 -0.025
H 1.550 -0.920 1.585 -0.077 0.232 -0.202
H 0.964 -1.063 -0.802 -0.071 -0.032 -0.037
H -2.458 -0.403 -2.182 1.126 0.158 0.733
H -1.113 -0.054 -4.088 0.057 -0.197 0.961
H 1.152 0.781 -2.087 -0.391 -0.371 -0.617
H 1.828 1.688 -4.093 1.151 0.223 0.244
H -2.916 0.694 0.041 1.265 -0.441 0.652
H -2.291 0.838 2.424 0.161 -0.158 0.180

FCBCC(F)F

Energy above the relaxed shape: 1.438 eV

13
positions, forces
F 2.166 0.849 -1.136 0.013 0.002 0.024
C 0.886 0.794 -1.695 0.007 -0.022 0.010
B -0.197 0.221 -0.733 -0.067 0.001 -0.191
C 0.196 -0.223 0.711 -0.428 -0.869 -0.377
C -0.926 -0.748 1.558 -1.497 -0.771 -1.105
F -1.672 -2.151 0.776 2.083 3.768 2.090
F -1.898 0.198 1.682 0.517 -1.315 -0.361
H 0.616 1.806 -2.012 -0.010 0.009 -0.003
H 0.946 0.196 -2.610 -0.012 0.000 0.020
H -1.308 0.146 -1.151 0.038 0.010 0.051
H 0.985 -0.980 0.645 -0.038 0.018 -0.014
H 0.671 0.620 1.223 -0.147 -0.004 0.178
H -0.638 -1.051 2.563 -0.460 -0.823 -0.322